## Calculated enthalpies of isomers (gas phase, 298.15 K)

### C14H18F2N2OS2 (±0.9 kcal/mol)

isomer                                              enthalpy above the lowest of these (kcal/mol)
FC(F)[C@@H]1CCS[C@@H]2CC[C@@H](Oc3cccnn3)S[C@H]2C1  11.7
FC(F)N1CS[C@@H]2O[C@H](CCCc3cccnc3)S[C@@H]2C1       0.0

### C15H17FO (±0.3 kcal/mol)

isomer                                  enthalpy above the lowest of these (kcal/mol)
O=C1[C@@H](c2ccc(F)cc2)CC[C@@H]1C1CCC1  0.0
O=C1[C@H](C2CCC2)CC[C@@H]1c1ccc(F)cc1   0.2

### C10H11NO2 (±0.2 kcal/mol)

isomer                 enthalpy above the lowest of these (kcal/mol)
CC(=O)/C=N\COc1ccccc1  6.7
CC(=O)/C=N/COc1ccccc1  0.0

### C8H15Cl (±0.4 kcal/mol)

isomer                    enthalpy above the lowest of these (kcal/mol)
C=C[C@@H](Cl)CCC(C)C      20.9
ClCCCCCC1CC1              30.2
CC(C)[C@@H]1CCC[C@@H]1Cl  4.3
CCC[C@@H](Cl)C1CCC1       24.1
CC[C@@H]1CCC[C@H](Cl)C1   0.0
CC[C@@H]1CCCC[C@@H]1Cl    0.2
C/C(=C\CCl)C(C)(C)C       19.5
CC(C)(C)C/C=C/CCl         18.7

### C15H27NO3S3 (±0.3 kcal/mol)

isomer                                    enthalpy above the lowest of these (kcal/mol)
O=C(CCCCSC1CCSCC1)[C@@]1(NO)CSC[C@H]1CO   3.1
O=C(CCCCSC1CCSCC1)[C@@]1(NO)CSC[C@@H]1CO  0.0

### C9H8FNO (±0.2 kcal/mol)

isomer                  enthalpy above the lowest of these (kcal/mol)
CC(=O)/N=C/c1ccc(F)cc1  0.0
CC(=O)/N=C\c1ccc(F)cc1  3.6